Reaction energies (calculated, gas phase, 298.15 K, from a machine-learned potential, ±0.7 kcal/mol)

| reaction | reaction enthalpy (kcal/mol) | ΔG (kcal/mol) |
| --- | --- | --- |
| CC(C)(C)c1nccc(O)n1 + chlorine, ClCl ⇌ CC(C)(C)c1nc(O)cc(Cl)n1 + hydrogen chloride, Cl | -30.9 | -30.3 |
| CC(C)(C)c1nccc(O)n1 + methane, C ⇌ isobutane, CC(C)C + Cc1nccc(O)n1 | 3.8 | 1.1 |